**Computed conformers (gas phase, atoms numbered as in the SMILES, hydrogens last, machine-learned potential, ±0.1 kcal/mol)**

C1C[C@@H](CN[C@@H]2CCNCN2)[C@@H]2CCS[C@@H]3CCCC[C@H]3[C@H]2C1:

conformer: shape | ΔE (kcal/mol)
1: C2-C3-C4-N5 69°; C3-C4-N5-C6 -112°; C4-N5-C6-C7 -69°; C4 on C3 equatorial; C13 on C12 equatorial; C21 on C22 equatorial; N5 on C6 equatorial; S15 on C16 equatorial; C22 on C21 equatorial | 0.00
2: C2-C3-C4-N5 73°; C3-C4-N5-C6 -171°; C4-N5-C6-C7 -63° | 4.60
3: C2-C3-C4-N5 91°; C3-C4-N5-C6 -83°; C4-N5-C6-C7 97°; C4 on C3 equatorial; C13 on C12 equatorial; C21 on C22 equatorial; N5 on C6 equatorial; S15 on C16 equatorial; C22 on C21 equatorial | 5.03
4: C2-C3-C4-N5 -70°; C3-C4-N5-C6 -103°; C4-N5-C6-C7 67° | 5.54
5: C2-C3-C4-N5 -57°; C3-C4-N5-C6 -65°; C4-N5-C6-C7 -53° | 5.68

C1C[C@@H](CN[C@@H]2CCNCN2)[C@H]2CCS[C@@H]3CCCC[C@H]3[C@H]2C1:

1: C2-C3-C4-N5 176°; C3-C4-N5-C6 58°; C4-N5-C6-C7 -168°; C4 on C3 equatorial; C13 on C12 axial; C21 on C22 equatorial; N5 on C6 equatorial; S15 on C16 equatorial; C22 on C21 equatorial | 0.00
2: C2-C3-C4-N5 -69°; C3-C4-N5-C6 -104°; C4-N5-C6-C7 59°; C4 on C3 equatorial; C13 on C12 axial; C21 on C22 equatorial; N5 on C6 equatorial; S15 on C16 equatorial; C22 on C21 equatorial | 3.00
3: C2-C3-C4-N5 -179°; C3-C4-N5-C6 65°; C4-N5-C6-C7 52°; C4 on C3 equatorial; C13 on C12 axial; C21 on C22 equatorial; N5 on C6 equatorial; S15 on C16 equatorial; C22 on C21 equatorial | 3.06
4: C2-C3-C4-N5 179°; C3-C4-N5-C6 -176°; C4-N5-C6-C7 -69°; C4 on C3 equatorial; C13 on C12 axial; C21 on C22 equatorial; N5 on C6 equatorial; S15 on C16 equatorial; C22 on C21 equatorial | 3.40
5: C2-C3-C4-N5 39°; C3-C4-N5-C6 179°; C4-N5-C6-C7 -81°; C4 on C3 equatorial; C13 on C12 axial; C21 on C22 equatorial; N5 on C6 equatorial; S15 on C16 equatorial; C22 on C21 equatorial | 6.35

CS[C@@H]1C[C@@H]1/C=C/c1ccco1:

1: C1-S2-C3-C4 144°; C4-C5-C6-C7 146°; C6-C7-C8-C9 180° | 0.00
2: C1-S2-C3-C4 145°; C4-C5-C6-C7 145°; C6-C7-C8-C9 -1° | 1.05
3: C1-S2-C3-C4 143°; C4-C5-C6-C7 -10°; C6-C7-C8-C9 -179° | 1.25
4: C1-S2-C3-C4 -75°; C4-C5-C6-C7 27°; C6-C7-C8-C9 180° | 2.59

CS[C@@H]1C[C@H]1/C=C/c1ccco1:

1: C1-S2-C3-C4 146°; C4-C5-C6-C7 -15°; C6-C7-C8-C9 179° | 0.00
2: C1-S2-C3-C4 144°; C4-C5-C6-C7 -149°; C6-C7-C8-C9 -7° | 0.31
3: C1-S2-C3-C4 -74°; C4-C5-C6-C7 -21°; C6-C7-C8-C9 179° | 0.32
4: C1-S2-C3-C4 144°; C4-C5-C6-C7 95°; C6-C7-C8-C9 180° | 0.45
5: C1-S2-C3-C4 -73°; C4-C5-C6-C7 94°; C6-C7-C8-C9 -179° | 0.57